Geometry and vibrations, computed (gas phase, Å, at the energy minimum)

CO[C@@H]1C=C(c2ccc(Cl)cc2)C1, C11H11ClO:

24
CO[C@@H]1C=C(c2ccc(Cl)cc2)C1
C -0.058 0.345 -4.308
O -0.746 -0.267 -3.239
C 0.135 -0.668 -2.224
C -0.543 -1.257 -1.019
C -0.038 -0.336 -0.175
C -0.085 -0.121 1.263
C -0.787 -0.989 2.107
C -0.832 -0.771 3.474
C -0.163 0.326 4.008
Cl -0.218 0.603 5.716
C 0.543 1.201 3.196
C 0.576 0.972 1.826
C 0.662 0.454 -1.265
H 0.480 1.238 -3.975
H 0.659 -0.347 -4.761
H -0.799 0.630 -5.048
H 0.940 -1.283 -2.645
H -1.178 -2.123 -0.904
H -1.304 -1.842 1.686
H -1.376 -1.438 4.127
H 1.054 2.046 3.633
H 1.121 1.651 1.184
H 1.745 0.555 -1.177
H 0.211 1.423 -1.479

Harmonic vibrations (cm^-1): 41, 49, 77, 107, 136, 192, 239, 247, 285, 314, 412, 427, 431, 466, 494, 533, 566, 640, 718, 745, 783, 840, 845, 862, 923, 966, 975, 983, 1009, 1034, 1049, 1075, 1118, 1118, 1123, 1168, 1185, 1194, 1206, 1213, 1244, 1282, 1302, 1317, 1342, 1381, 1434, 1472, 1481, 1500, 1515, 1527, 1611, 1638, 1668, 2992, 2998, 3048, 3054, 3107, 3145, 3186, 3187, 3207, 3212, 3214
Zero-point energy: 119.9 kcal/mol
Entropy at 298.15 K (vibrations below 60 cm^-1 counted as 60): 458.0 J/(mol K)
Rotational constants (GHz): 3.251, 0.242, 0.229

COCC1=C[C@@H](CF)C1, C7H11FO:

20
COCC1=C[C@@H](CF)C1
C 2.523 0.535 0.733
O 1.774 0.043 1.822
C 0.486 0.626 1.892
C -0.385 0.221 0.754
C -1.129 0.881 -0.146
C -1.619 -0.384 -0.827
C -1.174 -0.539 -2.255
F -1.486 -1.814 -2.714
C -0.757 -1.150 0.226
H 2.628 1.623 0.790
H 3.506 0.076 0.792
H 2.062 0.280 -0.225
H 0.560 1.719 1.931
H 0.059 0.276 2.832
H -1.324 1.930 -0.325
H -2.690 -0.574 -0.748
H -1.673 0.175 -2.910
H -0.093 -0.413 -2.339
H 0.058 -1.736 -0.197
H -1.325 -1.775 0.914

Harmonic vibrations (cm^-1): 52, 57, 99, 133, 161, 224, 264, 342, 369, 425, 460, 542, 714, 800, 844, 920, 942, 949, 984, 1007, 1053, 1062, 1096, 1141, 1174, 1185, 1207, 1210, 1226, 1234, 1274, 1287, 1339, 1356, 1387, 1424, 1476, 1479, 1491, 1498, 1515, 1518, 1679, 2995, 3000, 3043, 3057, 3060, 3070, 3086, 3100, 3115, 3144, 3190
Zero-point energy: 106.4 kcal/mol
Entropy at 298.15 K (vibrations below 60 cm^-1 counted as 60): 409.4 J/(mol K)
Rotational constants (GHz): 3.290, 0.799, 0.742

COCC1=C[C@@H](Cl)C1, C6H9ClO:

17
COCC1=C[C@@H](Cl)C1
C 2.253 -0.666 0.376
O 1.773 0.525 0.965
C 0.929 1.246 0.092
C -0.352 0.532 -0.164
C -1.070 0.227 -1.256
C -2.186 -0.389 -0.463
Cl -2.511 -2.114 -0.800
C -1.329 -0.108 0.804
H 1.439 -1.350 0.124
H 2.906 -1.137 1.104
H 2.822 -0.449 -0.533
H 1.437 1.452 -0.858
H 0.732 2.196 0.589
H -0.939 0.380 -2.317
H -3.147 0.116 -0.497
H -0.971 -1.013 1.290
H -1.786 0.551 1.543

Harmonic vibrations (cm^-1): 52, 70, 129, 165, 217, 301, 345, 384, 414, 521, 655, 721, 854, 906, 945, 950, 992, 1002, 1046, 1116, 1143, 1186, 1204, 1211, 1227, 1232, 1267, 1289, 1341, 1386, 1478, 1480, 1491, 1500, 1517, 1678, 2998, 3002, 3061, 3066, 3085, 3119, 3130, 3146, 3215
Zero-point energy: 87.5 kcal/mol
Entropy at 298.15 K (vibrations below 60 cm^-1 counted as 60): 388.8 J/(mol K)
Rotational constants (GHz): 3.619, 0.859, 0.790

COCC1=C[C@@H](N(C)C)C1, C8H15NO:

25
COCC1=C[C@@H](N(C)C)C1
C -2.366 -2.197 0.892
O -2.611 -1.105 1.753
C -1.421 -0.621 2.346
C -0.500 -0.016 1.346
C 0.804 -0.142 1.060
C 0.767 0.903 -0.036
N 1.096 0.448 -1.372
C 0.827 1.504 -2.333
C 2.492 0.057 -1.446
C -0.760 1.013 0.265
H -1.721 -1.916 0.055
H -1.892 -3.022 1.434
H -3.329 -2.524 0.512
H -0.908 -1.425 2.888
H -1.740 0.131 3.069
H 1.602 -0.739 1.480
H 1.318 1.825 0.217
H 1.046 1.146 -3.337
H -0.223 1.788 -2.290
H 1.437 2.401 -2.143
H 3.171 0.890 -1.205
H 2.687 -0.759 -0.753
H 2.718 -0.288 -2.453
H -1.383 0.661 -0.555
H -1.109 1.988 0.604

Harmonic vibrations (cm^-1): 47, 60, 101, 133, 164, 206, 242, 258, 274, 330, 346, 367, 403, 478, 480, 549, 724, 756, 865, 926, 946, 950, 988, 998, 1030, 1068, 1088, 1120, 1126, 1145, 1186, 1191, 1207, 1213, 1227, 1237, 1262, 1295, 1317, 1344, 1365, 1385, 1440, 1467, 1474, 1478, 1491, 1492, 1500, 1501, 1506, 1518, 1518, 1684, 2916, 2934, 2940, 2994, 2998, 3056, 3060, 3079, 3081, 3083, 3114, 3126, 3129, 3141, 3194
Zero-point energy: 139.1 kcal/mol
Entropy at 298.15 K (vibrations below 60 cm^-1 counted as 60): 436.3 J/(mol K)
Rotational constants (GHz): 2.734, 0.651, 0.640

COCC1=CCC1, C6H10O:

17
COCC1=CCC1
C 2.001 -1.145 -0.562
O 1.253 -0.514 -1.578
C 0.706 0.719 -1.146
C -0.323 0.547 -0.085
C -0.507 1.052 1.144
C -1.789 0.286 1.390
C -1.574 -0.309 -0.039
H 2.818 -0.502 -0.221
H 1.378 -1.400 0.300
H 2.414 -2.054 -0.988
H 1.501 1.384 -0.785
H 0.262 1.166 -2.036
H 0.052 1.758 1.743
H -1.753 -0.444 2.198
H -2.689 0.891 1.498
H -1.404 -1.384 -0.069
H -2.345 -0.049 -0.764

Harmonic vibrations (cm^-1): 63, 97, 144, 230, 246, 356, 404, 514, 691, 768, 876, 892, 918, 946, 974, 1006, 1049, 1099, 1141, 1178, 1186, 1207, 1215, 1226, 1245, 1291, 1343, 1386, 1473, 1476, 1490, 1494, 1498, 1517, 1681, 2993, 2999, 3056, 3058, 3061, 3086, 3103, 3116, 3142, 3191
Zero-point energy: 93.1 kcal/mol
Entropy at 298.15 K (vibrations below 60 cm^-1 counted as 60): 359.9 J/(mol K)
Rotational constants (GHz): 5.704, 1.604, 1.589

COC[C@@H]1C=C(C(=O)OC)C1, C8H12O3:

23
COC[C@@H]1C=C(C(=O)OC)C1
C -3.367 -0.944 -2.175
O -2.065 -0.413 -2.102
C -1.902 0.403 -0.965
C -0.489 0.926 -0.946
C 0.589 -0.092 -0.637
C 0.941 0.509 0.511
C 1.944 0.240 1.548
O 2.113 0.935 2.521
O 2.655 -0.869 1.288
C 3.653 -1.170 2.268
C -0.070 1.624 0.391
H -3.421 -1.553 -3.072
H -4.115 -0.147 -2.235
H -3.589 -1.566 -1.303
H -2.615 1.238 -0.992
H -2.096 -0.175 -0.052
H -0.298 1.521 -1.839
H 0.934 -0.974 -1.155
H 4.129 -2.082 1.928
H 3.194 -1.315 3.243
H 4.375 -0.360 2.334
H 0.345 2.624 0.281
H -0.843 1.636 1.159

Harmonic vibrations (cm^-1): 44, 53, 86, 102, 135, 148, 164, 188, 238, 290, 318, 355, 380, 455, 505, 528, 750, 800, 845, 882, 910, 940, 959, 1004, 1031, 1056, 1087, 1147, 1163, 1181, 1185, 1192, 1207, 1216, 1226, 1236, 1265, 1270, 1354, 1368, 1424, 1479, 1481, 1484, 1496, 1500, 1509, 1511, 1525, 1648, 1777, 2965, 2995, 3002, 3050, 3064, 3065, 3078, 3124, 3142, 3145, 3179, 3224
Zero-point energy: 120.3 kcal/mol
Entropy at 298.15 K (vibrations below 60 cm^-1 counted as 60): 456.7 J/(mol K)
Rotational constants (GHz): 2.902, 0.442, 0.405